Computed geometry (isolated molecules, Å, at the energy minimum):

13
C3H4F3NO2
F 0.5695 1.1310 -1.5517
F -1.1032 -0.1935 -1.8584
C 0.1198 -0.1053 -1.3359
H 2.1220 -0.9148 0.1440
H 1.7477 0.5205 0.8630
O -2.0321 0.1056 0.9152
C -0.7517 0.4970 0.9139
F 0.9113 -0.9439 -2.0160
N 1.4532 -0.4383 0.7314
C 0.1371 -0.4694 0.1492
O -0.3487 1.4940 1.4445
H -2.5322 0.7855 1.3855
H -0.2928 -1.4683 0.2152

Structure: N[C@@H](C(=O)O)C(F)(F)F

35
C15H18O2
H 1.3904 -3.7745 0.6561
C -0.9535 -4.6221 -1.6575
H 0.3251 4.2980 -1.0319
H -0.2698 2.8982 -1.9355
C 2.3595 2.9668 0.3101
H -0.3093 3.1399 2.6727
H -2.4446 -3.3185 -2.4555
O 0.0501 2.2980 0.5992
H 3.1781 3.0177 -0.4073
C -1.8575 -1.0466 -1.1160
H 1.0832 0.9181 1.7462
H 0.6453 -5.7020 -0.6819
C 0.0786 1.0901 1.3435
C -1.2026 -2.3003 -1.0150
C -0.8693 1.3191 2.5075
H -2.6965 -0.9506 -1.7930
H 1.1569 -1.3981 1.2903
C -1.4409 0.0254 -0.3729
H 2.6770 2.3392 1.1414
C -1.6082 -3.4232 -1.7767
H -1.8800 1.4671 2.1125
O -0.4585 2.4184 3.2908
H 1.3779 3.4895 -2.2007
H -0.8765 0.4428 3.1528
C 0.5538 -3.6792 -0.0237
C 0.3081 -1.2992 0.6228
C 1.1090 2.4211 -0.3547
H 2.1691 3.9705 0.6902
H -1.9355 0.9830 -0.4624
C 0.6033 3.3312 -1.4514
H -1.2710 -5.4738 -2.2420
C -0.3398 -0.0950 0.5119
C -0.1044 -2.4291 -0.1271
H 1.3141 1.4297 -0.7723
C 0.1384 -4.7515 -0.7706

Structure: CC(C)O[C@@H](CO)c1ccc2ccccc2c1